## Calculated tautomeric equilibria (isolated molecules, 298.15 K, ±0.02 eV)

tautomer A: tautomer B; ΔH (A to B) (eV); ΔG (A to B) (eV)
COCC(=O)C=CCC(=O)OC: COC=C(O)C=CC=C(O)OC; 1.025; 1.036
COCC(=O)C=CCC(=O)OC: COCC(=O)C=CC=C(O)OC; 0.791; 0.818
COCC(=O)C=CCC(=O)OC: COCC(=O)CC=CC(=O)OC; -0.031; -0.035
COCC(=O)C=CCC(=O)OC: COC=C(O)CC=CC(=O)OC; 0.277; 0.282
COCC(=O)C=CCC(C)=O: C=C(O)CC=CC(O)=COC; 0.696; 0.683
COCC(=O)C=CCC(C)=O: COC=C(O)CC=CC(C)=O; 0.285; 0.247
COCC(=O)C=CCC(C)=O: COCC(O)=CC=CC(C)=O; 0.055; 0.050
COCC(=O)C=CCC(C)=O: COC=C(O)C=CCC(C)=O; 0.210; 0.166